Electron affinities of radicals (computed, isolated molecules, 298.15 K, from a machine-learned potential, ±3 kJ/mol)

radical: anion; electron affinity (kJ/mol)
CN(C1=C[N]C=N1)c1ccc2ncccc2c1: CN(c1ccc2ncccc2c1)c1c[n-]cn1; 236.5